Geometry and vibrations, computed (isolated molecules, Å, at the energy minimum)

C#C[C@H]1CCC=C[C@H]1C=C, C10H12

Harmonic vibrations (cm^-1): 86, 89, 139, 150, 221, 264, 315, 399, 406, 467, 513, 531, 567, 643, 649, 712, 723, 741, 807, 893, 901, 946, 972, 983, 997, 1029, 1046, 1066, 1076, 1108, 1121, 1172, 1221, 1258, 1301, 1312, 1322, 1337, 1363, 1381, 1395, 1428, 1451, 1483, 1499, 1685, 1704, 2170, 3016, 3017, 3027, 3051, 3067, 3105, 3147, 3152, 3166, 3174, 3239, 3463
Zero-point energy: 118.2 kcal/mol
Entropy at 298.15 K (vibrations below 60 cm^-1 counted as 60): 399.5 J/(mol K)
Rotational constants (GHz): 1.804, 1.248, 0.894

22
C10H12
C 1.23 -1.24 -0.11
C 1.50 0.72 1.40
H -2.76 2.62 -2.31
H 1.04 1.30 -1.14
H 1.52 -2.25 -0.41
H -2.50 -2.43 0.56
H 0.07 2.30 0.99
C 0.11 -0.61 -0.90
C -1.00 1.58 -1.33
C -1.94 2.13 -1.85
C 0.18 1.22 0.82
H -0.73 -2.35 1.11
H 0.31 -0.78 -1.96
H -0.66 0.73 1.31
C -1.23 -1.21 -0.60
C 0.13 0.92 -0.68
H -2.03 -0.92 -1.27
H 1.45 0.71 2.49
H 2.31 1.41 1.15
C 1.85 -0.65 0.90
C -1.50 -2.04 0.41
H 2.66 -1.17 1.40

C#C[C@H]1CCC=C[C@@H]1C=C, C10H12

Harmonic vibrations (cm^-1): 66, 72, 136, 143, 255, 260, 289, 354, 421, 431, 507, 521, 560, 644, 649, 676, 689, 739, 864, 878, 914, 938, 975, 993, 1013, 1021, 1049, 1050, 1094, 1106, 1150, 1205, 1220, 1252, 1289, 1293, 1316, 1321, 1361, 1378, 1386, 1424, 1460, 1484, 1499, 1691, 1701, 2171, 3008, 3019, 3022, 3044, 3069, 3100, 3134, 3147, 3153, 3175, 3237, 3463
Zero-point energy: 117.9 kcal/mol
Entropy at 298.15 K (vibrations below 60 cm^-1 counted as 60): 405.8 J/(mol K)
Rotational constants (GHz): 1.759, 1.232, 0.765

22
C10H12
H 2.38 0.60 0.39
H 0.07 0.61 1.43
H -2.15 -0.56 -0.29
H -1.58 3.93 -0.58
H 0.07 0.05 -1.55
C 2.31 1.34 -1.57
H -0.98 -1.60 2.33
H 1.77 1.42 -2.50
C -0.89 1.87 0.07
C 0.72 -1.54 -0.28
H -2.40 0.09 1.32
H -2.04 -2.45 1.23
C -0.47 0.53 0.48
C -0.03 -2.27 0.54
C -1.26 2.96 -0.28
H 0.23 -3.31 0.70
C -1.22 -1.72 1.27
H 3.27 1.85 -1.50
H 1.56 -2.00 -0.80
C 0.51 -0.07 -0.56
C 1.82 0.66 -0.54
C -1.67 -0.39 0.68

C#C[C@H]1CCC=C[C@@H]1CC(C)=O, C11H14O

Harmonic vibrations (cm^-1): 44, 67, 80, 111, 119, 139, 169, 271, 283, 286, 330, 425, 450, 472, 510, 528, 546, 615, 643, 648, 700, 733, 806, 834, 877, 892, 926, 972, 980, 994, 1042, 1044, 1068, 1098, 1110, 1131, 1178, 1202, 1223, 1231, 1254, 1291, 1318, 1332, 1364, 1380, 1384, 1394, 1406, 1430, 1455, 1474, 1485, 1487, 1500, 1701, 1774, 2169, 3005, 3017, 3018, 3039, 3044, 3045, 3061, 3068, 3100, 3115, 3157, 3162, 3179, 3464
Zero-point energy: 138.4 kcal/mol
Entropy at 298.15 K (vibrations below 60 cm^-1 counted as 60): 461.3 J/(mol K)
Rotational constants (GHz): 1.273, 0.666, 0.480

26
C11H14O
O -0.78 2.35 -1.68
C 1.05 -2.73 -0.61
H 0.97 -3.62 -1.23
C 0.00 1.33 0.33
C -1.41 -0.96 1.70
H 2.13 -1.67 -2.23
H 1.31 3.88 -0.17
H 1.04 0.45 -2.01
C 0.22 3.85 -0.12
C 0.78 -0.35 -1.33
C -0.26 -1.12 0.80
C 1.38 -1.54 -1.46
C -0.25 -2.51 0.17
C -2.37 -0.83 2.41
H -0.20 4.63 -0.74
H -0.07 4.00 0.92
H -0.66 1.48 1.20
H -3.21 -0.72 3.05
H 1.87 -2.92 0.09
H 1.02 1.40 0.72
H -1.10 -2.59 -0.51
H -1.24 -0.01 -0.75
H -0.37 -3.28 0.94
C -0.25 2.50 -0.60
H 0.65 -1.01 1.40
C -0.25 -0.04 -0.28

C#C[C@H]1CCC=C[C@H]1CC=C, C11H14

Harmonic vibrations (cm^-1): 60, 76, 107, 137, 154, 198, 280, 312, 324, 397, 413, 455, 475, 601, 624, 634, 640, 646, 693, 768, 796, 881, 907, 933, 939, 945, 972, 987, 999, 1021, 1048, 1080, 1094, 1116, 1146, 1190, 1217, 1242, 1255, 1275, 1308, 1323, 1343, 1360, 1362, 1384, 1396, 1432, 1457, 1480, 1489, 1495, 1694, 1701, 2164, 2989, 3026, 3029, 3038, 3056, 3070, 3085, 3096, 3131, 3144, 3146, 3169, 3236, 3462
Zero-point energy: 136.0 kcal/mol
Entropy at 298.15 K (vibrations below 60 cm^-1 counted as 60): 428.7 J/(mol K)
Rotational constants (GHz): 1.805, 0.843, 0.711

25
C11H14
H -1.65 -3.08 0.20
H -2.48 -0.18 2.71
C -1.27 -3.08 -0.81
H 2.64 -0.04 0.73
H 1.72 -2.09 -0.13
H 2.32 2.17 1.57
H -0.26 2.69 1.44
C -0.40 2.01 -0.61
C -0.59 0.50 -0.44
H -1.83 -3.61 -1.56
C -1.33 0.21 0.80
C 0.70 -1.69 -0.13
C -0.13 -2.45 -1.11
H 0.72 3.61 0.31
C 1.75 0.51 0.44
H -1.19 0.11 -1.27
C -1.94 0.00 1.82
C 1.58 1.75 0.90
C 0.78 -0.20 -0.46
H 1.15 -0.12 -1.49
H 0.15 2.17 -1.54
C 0.39 2.60 0.56
H 0.22 -2.46 -2.13
H 0.30 -1.81 0.88
H -1.36 2.50 -0.70